# Computed tautomeric equilibria (isolated molecules, 298.15 K, ±0.02 eV)

tautomer A               tautomer B               ΔH (A to B) (eV)  ΔG (A to B) (eV)
O=C(O)C(NC1CO1)C1CO1     OC(O)=C(NC1CO1)C1CO1     0.826             0.859
C[N+](C)([O-])CCCC(=O)O  C[N+](C)([O-])CCC=C(O)O  0.807             0.814